## Reaction enthalpies from bond strengths, calculated (isolated molecules, 298.15 K, bond dissociation enthalpies in kcal/mol, ±0.5 kcal/mol)

CC(C)COCC#N + F -> CF + CCCOCC#N; broken C-C in CC(C)COCC#N 89.7, F-H in F 136.3; formed C-F in CF 110.3, C-H in CCCOCC#N 99.9; ΔH 226.0 - 210.2 = 15.8 kcal/mol